## Conformers, calculated (isolated molecules, atoms numbered as in the SMILES, hydrogens last, machine-learned potential, ±0.1 kcal/mol)

### CCc1nnc(/C=N/O)c(/C=N\c2ncn[nH]2)c1N

conformer: shape, relative energy (kcal/mol)
1: C1-C2-C3-N4 -102°; N5-C6-C7-N8 -177°; C7-N8-O9-H26 179°; C6-C10-C11-N12 -112°; C11-N12-C13-N14 -80°; hydrogen bond N19-H···N14 2.06 Å, 0.00
2: C1-C2-C3-N4 -102°; N5-C6-C7-N8 -180°; C7-N8-O9-H26 179°; C6-C10-C11-N12 -111°; C11-N12-C13-N14 -71°; hydrogen bond N19-H···N14 2.07 Å, 0.01
3: C1-C2-C3-N4 -98°; N5-C6-C7-N8 176°; C7-N8-O9-H26 178°; C6-C10-C11-N12 115°; C11-N12-C13-N14 19°, 0.19
4: C1-C2-C3-N4 -97°; N5-C6-C7-N8 -172°; C7-N8-O9-H26 -177°; C6-C10-C11-N12 -126°; C11-N12-C13-N14 20°, 0.92

### CCc1nnc(/C=N\O)c(/C=N/c2ncn[nH]2)c1N

1: C1-C2-C3-N4 2°; N5-C6-C7-N8 -126°; C7-N8-O9-H26 180°; C6-C10-C11-N12 -177°; C11-N12-C13-N14 1°; hydrogen bond N19-H···N12 1.96 Å, 0.00
2: C1-C2-C3-N4 -99°; N5-C6-C7-N8 -127°; C7-N8-O9-H26 179°; C6-C10-C11-N12 -176°; C11-N12-C13-N14 5°; hydrogen bond N19-H···N12 1.96 Å, 0.20

### COc1ccc(/C=N/COC(F)(F)F)cc1

1: C1-O2-C3-C4 -180°; C5-C6-C7-N8 0°; C7-N8-C9-O10 1°; N8-C9-O10-C11 -103°; C9-O10-C11-F12 175°, 0.00
2: C1-O2-C3-C4 180°; C5-C6-C7-N8 0°; C7-N8-C9-O10 -3°; N8-C9-O10-C11 156°; C9-O10-C11-F12 -65°, 0.46
3: C1-O2-C3-C4 -1°; C5-C6-C7-N8 -179°; C7-N8-C9-O10 -129°; N8-C9-O10-C11 93°; C9-O10-C11-F12 -53°, 2.14
4: C1-O2-C3-C4 1°; C5-C6-C7-N8 178°; C7-N8-C9-O10 131°; N8-C9-O10-C11 -84°; C9-O10-C11-F12 61°, 2.17
5: C1-O2-C3-C4 -180°; C5-C6-C7-N8 -179°; C7-N8-C9-O10 -128°; N8-C9-O10-C11 94°; C9-O10-C11-F12 67°, 2.26

### OB(O)C[C@H](c1cccnn1)[C@H]1NC[C@H]2CCC[C@]21Cl

1: H21-O1-B2-O3 -173°; O1-B2-O3-H22 3°; O1-B2-C4-C5 24°; B2-C4-C5-C6 -81°; C4-C5-C6-C7 -100°; hydrogen bond O1-H···N11 1.84 Å, 0.00
2: H21-O1-B2-O3 -177°; O1-B2-O3-H22 0°; O1-B2-C4-C5 -68°; B2-C4-C5-C6 164°; C4-C5-C6-C7 -54°; hydrogen bond O1-H···N13 1.93 Å, 3.28
3: H21-O1-B2-O3 11°; O1-B2-O3-H22 -10°; O1-B2-C4-C5 61°; B2-C4-C5-C6 52°; C4-C5-C6-C7 143°, 5.80
4: H21-O1-B2-O3 1°; O1-B2-O3-H22 -1°; O1-B2-C4-C5 -28°; B2-C4-C5-C6 -66°; C4-C5-C6-C7 99°, 8.40